## Calculated conformers of CS(=O)(=O)/C=C/C=N\[N+](=O)[O-] (isolated molecules, atoms numbered as in the SMILES, hydrogens last, ±0.1 kcal/mol)

conformer  shape                                                    ΔE (kcal/mol)
1          C1-S2-C5-C6 -114°; C5-C6-C7-N8 -176°; C7-N8-N9-O10 -96°  0.00
2          C1-S2-C5-C6 -114°; C5-C6-C7-N8 -51°; C7-N8-N9-O10 99°    1.26
3          C1-S2-C5-C6 -119°; C5-C6-C7-N8 40°; C7-N8-N9-O10 -96°    2.60

17
CS(=O)(=O)/C=C/C=N\[N+](=O)[O-] conformer 1, 0.00 kcal/mol
C -0.9061 -2.3405 -1.4611
S -0.4968 -0.6619 -1.8118
O 0.2015 -0.6206 -3.0598
O -1.6582 0.1418 -1.5873
C 0.6816 -0.2707 -0.5583
C 0.3884 0.6295 0.3832
C 1.3830 0.9982 1.3840
N 1.2277 1.7837 2.3823
N -0.1000 2.3320 2.4644
O -0.2484 3.4250 1.9691
O -0.9088 1.6709 3.0777
H -0.0074 -2.9482 -1.5184
H -1.6103 -2.6377 -2.2356
H -1.3709 -2.3969 -0.4811
H 1.6445 -0.7583 -0.6455
H -0.5944 1.0855 0.3970
H 2.3747 0.5680 1.3010

17
CS(=O)(=O)/C=C/C=N\[N+](=O)[O-] conformer 2, 1.26 kcal/mol
C 0.8845 2.3078 -0.4130
S 1.2680 1.1764 0.8831
O 2.6849 0.9821 0.9130
O 0.5584 1.5758 2.0613
C 0.5458 -0.3235 0.2975
C -0.4808 -0.8509 0.9636
C -1.1304 -2.1212 0.6098
N -1.5736 -2.4992 -0.5276
N -1.3987 -1.5227 -1.5688
O -0.4408 -1.6909 -2.2927
O -2.2624 -0.6814 -1.6642
H 1.3189 1.9445 -1.3404
H 1.3410 3.2531 -0.1268
H -0.1944 2.4075 -0.4895
H 1.0119 -0.7702 -0.5702
H -0.8346 -0.3500 1.8581
H -1.2977 -2.8373 1.4069

17
CS(=O)(=O)/C=C/C=N\[N+](=O)[O-] conformer 3, 2.60 kcal/mol
C 0.5369 -2.1440 1.7344
S -0.8163 -1.2291 1.0712
O -1.6024 -2.1132 0.2678
O -1.4132 -0.4721 2.1303
C -0.0240 -0.0981 -0.0292
C -0.1615 1.2111 0.1875
C 0.4099 2.2846 -0.6364
N 0.5202 2.3851 -1.9056
N -0.0094 1.2703 -2.6411
O 0.7981 0.4204 -2.9577
O -1.1766 1.3359 -2.9409
H 1.0769 -2.6197 0.9202
H 1.1747 -1.4769 2.3065
H 0.0928 -2.8983 2.3806
H 0.5078 -0.5382 -0.8617
H -0.6939 1.5288 1.0771
H 0.7800 3.1535 -0.1030